Conformers, calculated (isolated molecules, atoms numbered as in the SMILES, hydrogens last, from a machine-learned potential, ±0.4 kJ/mol)

OB(O)c1cnc(Nc2ncc(NC(F)(F)F)[nH]2)nn1

conformer,shape,relative energy (kJ/mol)
1,H21-O1-B2-O3 0°; O1-B2-O3-H22 -180°; O1-B2-C4-C5 0°; N6-C7-N8-C9 -179°; C7-N8-C9-N10 179°; hydrogen bond N18-H···N19 2.10 Å,0.00
2,H21-O1-B2-O3 -180°; O1-B2-O3-H22 0°; O1-B2-C4-C5 -180°; N6-C7-N8-C9 1°; C7-N8-C9-N10 179°; hydrogen bond N18-H···N6 2.13 Å,3.66
3,H21-O1-B2-O3 180°; O1-B2-O3-H22 180°; O1-B2-C4-C5 179°; N6-C7-N8-C9 -179°; C7-N8-C9-N10 179°; hydrogen bond O1-H···N20 2.25 Å; hydrogen bond N18-H···N19 2.11 Å,18.87
4,H21-O1-B2-O3 0°; O1-B2-O3-H22 0°; O1-B2-C4-C5 1°; N6-C7-N8-C9 -180°; C7-N8-C9-N10 -179°; hydrogen bond N18-H···N19 2.09 Å,29.81
5,H21-O1-B2-O3 0°; O1-B2-O3-H22 0°; O1-B2-C4-C5 1°; N6-C7-N8-C9 1°; C7-N8-C9-N10 179°; hydrogen bond N18-H···N6 2.12 Å,34.22

COC(=O)[C@@H](N)c1ccccc1

conformer,shape,relative energy (kJ/mol)
1,C1-O2-C3-O4 -2°; O2-C3-C5-N6 153°; C3-C5-N6-H17 156°; C3-C5-C7-C8 -66°,0.00
2,C1-O2-C3-O4 -2°; O2-C3-C5-N6 167°; C3-C5-N6-H17 70°; C3-C5-C7-C8 134°,2.37
3,C1-O2-C3-O4 -1°; O2-C3-C5-N6 -171°; C3-C5-N6-H17 -157°; C3-C5-C7-C8 96°,3.03
4,C1-O2-C3-O4 1°; O2-C3-C5-N6 -43°; C3-C5-N6-H17 52°; C3-C5-C7-C8 50°,4.98
5,C1-O2-C3-O4 -1°; O2-C3-C5-N6 -44°; C3-C5-N6-H17 175°; C3-C5-C7-C8 105°,6.97